**Proton affinities, calculated (isolated molecules, 298.15 K, ±0.6 kcal/mol)**

CCc1ccc2cccc(N(C)C)c2c1:

ion formed: atom, proton affinity (kcal/mol)
CCc1ccc2cccc([NH+](C)C)c2c1: N, 228.4

CCc1ccc2cccc(N)c2c1:

CCc1ccc2cccc([NH3+])c2c1: N, 214.8

CCc1ccc2cccc(O)c2c1:

CCc1ccc2cccc([OH2+])c2c1: O, 182.0

CCc1ccc2cccc(S(C)(=O)=O)c2c1:

CCc1ccc2cccc(S(C)(=O)=[OH+])c2c1: O, 201.9

CCc1ccc2cccc(S)c2c1:

CCc1ccc2cccc([SH2+])c2c1: S, 195.0

CCc1cccc2ccc(C#N)cc12:

CCc1cccc2ccc(C#[NH+])cc12: N, 199.0

CCc1cccc2ccc(C(=O)O)cc12:

CCc1cccc2ccc(C(O)=[OH+])cc12: O, 202.9